Calculated bond dissociation enthalpies of O=Cc1cocc1F (isolated molecules, 298.15 K, ±1.9 kJ/mol):

bond,radicals formed,bond dissociation enthalpy (kJ/mol)
C-C,formyl radical ([CH]=O) + Fc1[c]coc1,440
C-F,O=Cc1[c]coc1 + fluorine atom ([F]),529
C-H,O=[C]c1cocc1F + hydrogen atom ([H]),378
C-H,O=Cc1[c]occ1F + hydrogen atom ([H]),503
C-H,O=Cc1co[c]c1F + hydrogen atom ([H]),512